Computed forces (±0.009 eV/Å), one bond to hydrogen stretched or pressed. Atoms in the order of the SMILES, hydrogens last

molecule,bond,relaxed length (Å),length (Å),"force on H, away from its neighbour (eV/Å)",energy above the relaxed shape (eV)
CP(C)C=C=CCc1ccc(C#N)cc1,C3–H21,1.091,1.418,-4.464,0.991
O=C(CBr)CC(F)F,C5–H11,1.090,1.308,-3.967,0.527